**Calculated enthalpies of homolysis (isolated molecules, 298.15 K, ±2 kJ/mol)**

CC(C)(C)c1cnc(CO)nc1:

bond	radicals formed	enthalpy of homolysis (kJ/mol)
C-H	CC(C)(C)c1cnc([CH]O)nc1 + hydrogen atom, [H]	336
C-C	methyl radical, [CH3] + C[C](C)c1cnc(CO)nc1	341
C-O	[CH2]c1ncc(C(C)(C)C)cn1 + hydroxyl radical, [OH]	359
C-C	CC(C)(C)c1cn[c]nc1 + [CH2]O	421
C-C	tert-butyl radical, C[C](C)C + OCc1nc[c]cn1	425
C-H	[CH2]C(C)(C)c1cnc(CO)nc1 + hydrogen atom, [H]	430
C-H	CC(C)(C)c1[c]nc(CO)nc1 + hydrogen atom, [H]	440
O-H	CC(C)(C)c1cnc(C[O])nc1 + hydrogen atom, [H]	457

CC(C)(C)c1cnc(N)nc1:

bond	radicals formed	enthalpy of homolysis (kJ/mol)
C-C	methyl radical, [CH3] + C[C](C)c1cnc(N)nc1	320
C-C	tert-butyl radical, C[C](C)C + Nc1nc[c]cn1	424
C-H	[CH2]C(C)(C)c1cnc(N)nc1 + hydrogen atom, [H]	427
N-H	CC(C)(C)c1cnc([NH])nc1 + hydrogen atom, [H]	429
C-H	CC(C)(C)c1[c]nc(N)nc1 + hydrogen atom, [H]	439
C-N	CC(C)(C)c1cn[c]nc1 + amino radical, [NH2]	463

CC(C)(C)c1cnc(O)nc1:

bond	radicals formed	enthalpy of homolysis (kJ/mol)
C-C	methyl radical, [CH3] + C[C](C)c1cnc(O)nc1	321
O-H	CC(C)(C)c1cnc([O])nc1 + hydrogen atom, [H]	424
C-C	tert-butyl radical, C[C](C)C + Oc1nc[c]cn1	426
C-H	[CH2]C(C)(C)c1cnc(O)nc1 + hydrogen atom, [H]	428
C-H	CC(C)(C)c1[c]nc(O)nc1 + hydrogen atom, [H]	443
C-O	CC(C)(C)c1cn[c]nc1 + hydroxyl radical, [OH]	492

CC(C)(C)c1cnc(S(C)(=O)=O)nc1:

bond	radicals formed	enthalpy of homolysis (kJ/mol)
C-S	CC(C)(C)c1cnc([S](=O)=O)nc1 + methyl radical, [CH3]	309
C-S	CC(C)(C)c1cn[c]nc1 + C[S](=O)=O	311
C-C	methyl radical, [CH3] + C[C](C)c1cnc(S(C)(=O)=O)nc1	318
C-C	tert-butyl radical, C[C](C)C + CS(=O)(=O)c1nc[c]cn1	427
C-H	[CH2]C(C)(C)c1cnc(S(C)(=O)=O)nc1 + hydrogen atom, [H]	430
C-H	[CH2]S(=O)(=O)c1ncc(C(C)(C)C)cn1 + hydrogen atom, [H]	439
C-H	CC(C)(C)c1[c]nc(S(C)(=O)=O)nc1 + hydrogen atom, [H]	443

CC(C)(C)c1cnc(S)nc1:

bond	radicals formed	enthalpy of homolysis (kJ/mol)
C-C	methyl radical, [CH3] + C[C](C)c1cnc(S)nc1	318
C-S	CC(C)(C)c1cn[c]nc1 + sulfanyl radical, [SH]	365
S-H	CC(C)(C)c1cnc([S])nc1 + hydrogen atom, [H]	374
C-C	tert-butyl radical, C[C](C)C + Sc1nc[c]cn1	424
C-H	[CH2]C(C)(C)c1cnc(S)nc1 + hydrogen atom, [H]	429
C-H	CC(C)(C)c1[c]nc(S)nc1 + hydrogen atom, [H]	440

CC(C)(C)c1cnc([N+](=O)[O-])nc1:

bond	radicals formed	enthalpy of homolysis (kJ/mol)
C-N	CC(C)(C)c1cn[c]nc1 + O=[N+][O-]	270
C-C	methyl radical, [CH3] + C[C](C)c1cnc([N+](=O)[O-])nc1	316
C-H	[CH2]C(C)(C)c1cnc([N+](=O)[O-])nc1 + hydrogen atom, [H]	426
C-C	tert-butyl radical, C[C](C)C + O=[N+]([O-])c1nc[c]cn1	431
C-H	CC(C)(C)c1[c]nc([N+](=O)[O-])nc1 + hydrogen atom, [H]	446